Relaxed molecules: computed positions (Å); atoms in the order of the SMILES, hydrogens last

**O=C/C=C/C=C/[N+](=O)[O-]**

atom x y z
O1 -2.59 -0.82 3.16
C2 -2.16 -0.92 2.04
C3 -0.99 -0.18 1.54
C4 -0.56 -0.34 0.28
C5 0.58 0.36 -0.26
C6 0.99 0.18 -1.52
N7 2.14 0.91 -2.03
O8 2.43 0.69 -3.20
O9 2.73 1.67 -1.29
H10 -2.64 -1.59 1.30
H11 -0.49 0.49 2.24
H12 -1.10 -1.02 -0.37
H13 1.13 1.04 0.37
H14 0.54 -0.46 -2.26

Double bonds: O1=C2, C3=C4, C5=C6, N7=O8

**O=C(O)[C@H]([SiH3])CF**

atom x y z
O1 0.90 -1.90 -0.36
C2 0.25 -1.02 -0.85
O3 0.07 -0.90 -2.18
C4 -0.41 0.09 -0.09
Si5 0.84 1.50 0.17
C6 -0.94 -0.40 1.23
F7 -2.01 -1.26 1.02
H8 0.55 -1.63 -2.59
H9 -1.22 0.50 -0.69
H10 0.11 2.67 0.68
H11 1.84 1.07 1.17
H12 1.49 1.81 -1.11
H13 -0.17 -0.96 1.77
H14 -1.30 0.42 1.84

Double bond: O1=C2

**C=Cc1cccnc1**

atom x y z
C1 2.23 1.26 0.79
C2 0.91 1.18 0.98
C3 -0.01 0.29 0.29
C4 0.37 -0.62 -0.70
C5 -0.60 -1.42 -1.29
C6 -1.92 -1.29 -0.88
N7 -2.32 -0.43 0.06
C8 -1.37 0.33 0.62
H9 2.75 0.64 0.07
H10 2.83 1.96 1.35
H11 0.46 1.84 1.72
H12 1.40 -0.70 -1.00
H13 -0.33 -2.13 -2.06
H14 -2.69 -1.90 -1.33
H15 -1.71 1.02 1.38

Double bond: C1=C2
Aromatic bonds: C3:C4, C3:C8, C4:C5, C5:C6, C6:N7, N7:C8

**COS(=O)(=O)c1cccc(N(C)C)c1**

atom x y z
C1 1.70 2.25 -2.68
O2 1.14 0.97 -3.01
S3 1.77 -0.29 -2.28
O4 3.19 -0.15 -2.28
O5 1.13 -1.40 -2.89
C6 1.19 -0.11 -0.63
C7 2.05 0.38 0.34
C8 1.54 0.51 1.63
C9 0.23 0.18 1.92
C10 -0.64 -0.31 0.93
N11 -1.96 -0.62 1.21
C12 -2.33 -0.80 2.60
C13 -2.70 -1.40 0.24
C14 -0.13 -0.46 -0.37
H15 1.21 2.95 -3.35
H16 2.78 2.23 -2.86
H17 1.49 2.50 -1.65
H18 3.07 0.61 0.10
H19 2.18 0.88 2.42
H20 -0.12 0.29 2.94
H21 -3.39 -1.06 2.65
H22 -2.19 0.11 3.17
H23 -1.76 -1.60 3.08
H24 -3.71 -1.55 0.61
H25 -2.77 -0.86 -0.71
H26 -2.24 -2.37 0.04
H27 -0.72 -0.87 -1.17

Double bonds: S3=O4, S3=O5
Aromatic bonds: C6:C7, C6:C14, C7:C8, C8:C9, C9:C10, C10:C14

**OC[C@H]1CCC=C1C1CC1**

atom x y z
O1 1.28 -1.09 -1.76
C2 0.74 -1.86 -0.70
C3 0.58 -1.06 0.59
C4 1.90 -0.48 1.11
C5 1.55 0.90 1.71
C6 0.24 1.22 1.06
C7 -0.30 0.17 0.44
C8 -1.58 0.09 -0.29
C9 -1.69 0.69 -1.69
C10 -2.42 1.31 -0.53
H11 0.66 -0.38 -1.94
H12 1.43 -2.68 -0.54
H13 -0.23 -2.29 -0.99
H14 0.12 -1.73 1.32
H15 2.39 -1.14 1.83
H16 2.57 -0.34 0.26
H17 2.32 1.64 1.51
H18 1.43 0.85 2.80
H19 -0.23 2.19 1.14
H20 -2.13 -0.83 -0.16
H21 -2.26 0.15 -2.43
H22 -0.83 1.23 -2.06
H23 -2.05 2.25 -0.16
H24 -3.49 1.19 -0.50

Double bond: C6=C7

**CN(C)[C@H](CN)CC(=O)O**

atom x y z
C1 -0.26 -1.83 0.24
N2 0.52 -0.71 -0.27
C3 1.91 -0.79 0.18
C4 -0.11 0.61 -0.05
C5 -0.75 0.82 1.31
N6 0.20 0.62 2.40
C7 -1.15 0.87 -1.14
C8 -0.61 0.90 -2.56
O9 -0.99 1.68 -3.39
O10 0.31 -0.03 -2.83
H11 -0.26 -1.86 1.34
H12 -1.28 -1.78 -0.12
H13 0.18 -2.76 -0.13
H14 2.34 -1.72 -0.20
H15 2.47 0.04 -0.24
H16 1.99 -0.78 1.27
H17 0.69 1.34 -0.17
H18 -1.57 0.11 1.44
H19 -1.21 1.82 1.31
H20 -0.27 0.70 3.30
H21 0.91 1.34 2.39
H22 -1.92 0.10 -1.10
H23 -1.65 1.82 -0.98
H24 0.50 -0.51 -1.98

Double bond: C8=O9

**CC(=O)NCSSCC#N**

atom x y z
C1 1.42 2.23 0.76
C2 0.22 1.92 -0.10
O3 -0.75 2.65 -0.17
N4 0.29 0.75 -0.82
C5 -0.85 0.30 -1.54
S6 -2.19 -0.44 -0.51
S7 -1.81 -2.43 -0.58
C8 -0.77 -2.72 0.88
C9 0.58 -2.19 0.71
N10 1.63 -1.73 0.53
H11 1.12 2.13 1.80
H12 2.26 1.56 0.56
H13 1.71 3.26 0.58
H14 1.00 0.08 -0.57
H15 -0.57 -0.44 -2.28
H16 -1.32 1.15 -2.02
H17 -0.73 -3.80 1.02
H18 -1.23 -2.27 1.76

Double bond: C2=O3
Triple bond: C9#N10

**FC(F)(F)Oc1cccc(C2CC2)c1**

atom x y z
F1 -1.19 -4.00 0.14
C2 -0.38 -3.61 -0.85
F3 -0.78 -4.20 -1.96
F4 0.84 -4.05 -0.56
O5 -0.43 -2.29 -1.06
C6 -0.06 -1.39 -0.05
C7 0.37 -1.77 1.21
C8 0.70 -0.75 2.11
C9 0.61 0.58 1.74
C10 0.19 0.95 0.47
C11 0.10 2.38 0.10
C12 0.42 2.83 -1.31
C13 -1.00 2.87 -0.82
C14 -0.15 -0.06 -0.43
H15 0.44 -2.80 1.51
H16 1.03 -1.02 3.10
H17 0.88 1.35 2.46
H18 0.38 3.05 0.89
H19 0.95 3.77 -1.42
H20 0.70 2.06 -2.01
H21 -1.44 3.83 -0.61
H22 -1.68 2.12 -1.20
H23 -0.49 0.16 -1.44

Aromatic bonds: C6:C7, C6:C14, C7:C8, C8:C9, C9:C10, C10:C14